Isomers, computed (isolated molecules, 298.15 K, from a machine-learned potential, ±0.3 kcal/mol)

C4H8BrNO2:

isomer	ΔH relative to the lowest isomer listed (kcal/mol)
CC(=O)OC[C@@H](N)Br	0.0
CC(=O)NCOCBr	9.0
COC(=O)[C@@H](Br)CN	9.9
O=CN(CBr)CCO	13.4
ON1CCO[C@@H](Br)C1	58.0

C6H9N:

isomer	ΔH relative to the lowest isomer listed (kcal/mol)
Cc1ccc(C)[nH]1	0.0
CCc1ccc[nH]1	3.5
CCn1cccc1	8.4
C=C(C)[C@@H](C)C#N	15.4
C=C[C@@H](C#N)CC	17.9
C[C@@H](C#N)C1CC1	23.4
N#CCCC1CC1	24.1
[C-]#[N+]CC1CCC1	44.4
C#C[C@@H]1CCCN1	48.0
C#C[C@@H]1CCNC1	48.1
C#CN1CCCC1	52.9
C#CCNCC=C	64.6

C14H22F3NO:

isomer	ΔH relative to the lowest isomer listed (kcal/mol)
N[C@@H]1CCC[C@@H]2[C@@H]3C[C@@H](OC(F)(F)F)CC[C@@H]3C[C@H]21	0.0
N[C@@H]1CCC[C@@H]2[C@@H]3C[C@H](OC(F)(F)F)CC[C@@H]3C[C@H]21	1.2
N[C@@H]1CCC[C@@H]2[C@H]1C[C@@H]1CC[C@@H](OC(F)(F)F)C[C@@H]12	3.0
N[C@@H]1CCC[C@@H]2[C@@H]3C[C@@H](OC(F)(F)F)CC[C@H]3C[C@H]21	3.6

C14H18F3N3O3Si:

isomer	ΔH relative to the lowest isomer listed (kcal/mol)
C[Si](C)(CC=O)[C@@H]1CN[C@H](C(F)(F)F)[C@H]1OC(=O)c1cncnc1	0.0
C[Si](C)(CC=O)[C@@H]1CN[C@@H](C(F)(F)F)[C@H]1OC(=O)c1cncnc1	1.6
C[Si](C)(CC=O)[C@@H]1CN[C@H](C(F)(F)F)[C@@H]1OC(=O)c1cncnc1	2.2
C[Si](C)(CC=O)[C@@H]1CN[C@@H](C(F)(F)F)[C@@H]1OC(=O)c1cncnc1	2.3